# Reaction energies (calculated, gas phase, 298.15 K, machine-learned potential, ±0.6 kcal/mol)

| reaction | heat of reaction (kcal/mol) | ΔG (kcal/mol) |
| --- | --- | --- |
| O=Cc1ccc(C(F)(F)F)o1 + C = Cc1ccc(C=O)o1 + FC(F)F | -1.6 | -3.4 |
| C=CCC(=O)C=CCS + C#N = C=CCC(O)(C#N)C=CCS | -10.0 | 1.5 |
| CSc1cc(N)no1 + ClCl = Nc1cc(SCCl)on1 + Cl | -25.9 | -25.1 |